# Conformers (computed, isolated molecules, atoms numbered as in the SMILES, hydrogens last, machine-learned potential, ±0.1 kcal/mol)

## CN[C@@]12NC[C@@H](Cl)C[C@H]1CCC[C@H]2OC

conformer  shape                                                                                                                                                                                                      relative energy (kcal/mol)
1          C1-N2-C3-N4 58°; C12-C13-O14-C15 -83°; N2 on C3 axial; C13 on C3 equatorial; Cl7 on C6 equatorial; C10 on C9 equatorial; N2 on C3 axial; N4 on C3 equatorial; C8 on C9 equatorial; O14 on C13 equatorial   0.00
2          C1-N2-C3-N4 45°; C12-C13-O14-C15 -153°; N2 on C3 axial; C13 on C3 equatorial; Cl7 on C6 equatorial; C10 on C9 equatorial; N2 on C3 axial; N4 on C3 equatorial; C8 on C9 equatorial; O14 on C13 equatorial  2.75
3          C1-N2-C3-N4 59°; C12-C13-O14-C15 -154°; N2 on C3 axial; C13 on C3 equatorial; Cl7 on C6 equatorial; C10 on C9 equatorial; N2 on C3 axial; N4 on C3 equatorial; C8 on C9 equatorial; O14 on C13 equatorial  2.89
4          C1-N2-C3-N4 -73°; C12-C13-O14-C15 -78°; N2 on C3 axial; C13 on C3 equatorial; Cl7 on C6 equatorial; C10 on C9 equatorial; N2 on C3 axial; N4 on C3 equatorial; C8 on C9 equatorial; O14 on C13 equatorial  4.07

## CN[C@@]12NC[C@@H](NO)C[C@@]1(O)CNC[C@H]2C

conformer  shape                                                                                                                                                                                                                                                                                                                 relative energy (kcal/mol)
1          C1-N2-C3-N4 41°; C5-C6-N7-O8 -70°; C6-N7-O8-H26 -52°; C9-C10-O11-H29 152°; N2 on C3 axial; C15 on C3 equatorial; N7 on C6 equatorial; O11 on C10 axial; C12 on C10 equatorial; N2 on C3 axial; N4 on C3 equatorial; C9 on C10 equatorial; O11 on C10 axial; C16 on C15 equatorial; hydrogen bond O11-H···N13 2.06 Å   0.00
2          C1-N2-C3-N4 177°; C5-C6-N7-O8 -74°; C6-N7-O8-H26 124°; C9-C10-O11-H29 153°; N2 on C3 axial; C15 on C3 equatorial; N7 on C6 equatorial; O11 on C10 axial; C12 on C10 equatorial; N2 on C3 axial; N4 on C3 equatorial; C9 on C10 equatorial; O11 on C10 axial; C16 on C15 equatorial; hydrogen bond O11-H···N13 2.02 Å  0.90
3          C1-N2-C3-N4 -87°; C5-C6-N7-O8 -74°; C6-N7-O8-H26 125°; C9-C10-O11-H29 151°; N2 on C3 axial; C15 on C3 equatorial; N7 on C6 equatorial; O11 on C10 axial; C12 on C10 equatorial; N2 on C3 axial; N4 on C3 equatorial; C9 on C10 equatorial; O11 on C10 axial; C16 on C15 equatorial; hydrogen bond O11-H···N13 2.02 Å  0.93
4          C1-N2-C3-N4 -86°; C5-C6-N7-O8 55°; C6-N7-O8-H26 127°; C9-C10-O11-H29 151°; N2 on C3 axial; C15 on C3 equatorial; N7 on C6 equatorial; O11 on C10 axial; C12 on C10 equatorial; N2 on C3 axial; N4 on C3 equatorial; C9 on C10 equatorial; O11 on C10 axial; C16 on C15 equatorial; hydrogen bond O11-H···N13 2.02 Å   0.98
5          C1-N2-C3-N4 43°; C5-C6-N7-O8 -74°; C6-N7-O8-H26 126°; C9-C10-O11-H29 -53°; N2 on C3 axial; C15 on C3 equatorial; N7 on C6 equatorial; O11 on C10 axial; C12 on C10 equatorial; N2 on C3 axial; N4 on C3 equatorial; C9 on C10 equatorial; O11 on C10 axial; C16 on C15 equatorial                                     1.92

## CN[C@@]12NC[C@@H](NO)C[C@]1(O)CNC[C@@H]2C

conformer  shape                                                                                                                                                                                                                                                                                                                                                    relative energy (kcal/mol)
1          C1-N2-C3-N4 59°; C5-C6-N7-O8 -76°; C6-N7-O8-H26 126°; C9-C10-O11-H29 -154°; N2 on C3 axial; C15 on C3 equatorial; N7 on C6 equatorial; O11 on C10 equatorial; C12 on C10 axial; N2 on C3 equatorial; N4 on C3 axial; C9 on C10 equatorial; O11 on C10 axial; C16 on C15 equatorial; hydrogen bond O11-H···N13 2.14 Å                                     0.00
2          C1-N2-C3-N4 164°; C5-C6-N7-O8 -55°; C6-N7-O8-H26 -126°; C9-C10-O11-H29 -155°; N2 on C3 axial; C15 on C3 equatorial; N7 on C6 equatorial; O11 on C10 equatorial; C12 on C10 axial; N2 on C3 equatorial; N4 on C3 axial; C9 on C10 equatorial; O11 on C10 axial; C16 on C15 equatorial; hydrogen bond O11-H···N13 2.15 Å                                   0.38
3          C1-N2-C3-N4 164°; C5-C6-N7-O8 73°; C6-N7-O8-H26 -125°; C9-C10-O11-H29 -154°; N2 on C3 axial; C15 on C3 equatorial; N7 on C6 equatorial; O11 on C10 equatorial; C12 on C10 axial; N2 on C3 equatorial; N4 on C3 axial; C9 on C10 equatorial; O11 on C10 axial; C16 on C15 equatorial; hydrogen bond O11-H···N13 2.14 Å                                    0.99
4          C1-N2-C3-N4 -20°; C5-C6-N7-O8 -55°; C6-N7-O8-H26 -125°; C9-C10-O11-H29 -154°; N2 on C3 axial; C15 on C3 equatorial; N7 on C6 equatorial; O11 on C10 equatorial; C12 on C10 axial; N2 on C3 equatorial; N4 on C3 axial; C9 on C10 equatorial; O11 on C10 axial; C16 on C15 equatorial; hydrogen bond N2-H···O11 2.17 Å; hydrogen bond O11-H···N13 2.15 Å  1.81
5          C1-N2-C3-N4 58°; C5-C6-N7-O8 179°; C6-N7-O8-H26 126°; C9-C10-O11-H29 -39°; N2 on C3 axial; C15 on C3 equatorial; N7 on C6 equatorial; O11 on C10 equatorial; C12 on C10 axial; N2 on C3 equatorial; N4 on C3 axial; C9 on C10 equatorial; O11 on C10 axial; C16 on C15 equatorial                                                                        3.16

## CN[C@@]12NC[C@H](NO)C[C@@]1(O)CNC[C@H]2C

conformer  shape                                                                                                                                                                                                                                                                                                                                             relative energy (kcal/mol)
1          C1-N2-C3-N4 44°; C5-C6-N7-O8 169°; C6-N7-O8-H26 116°; C9-C10-O11-H29 -43°; hydrogen bond N2-H···N13 2.20 Å                                                                                                                                                                                                                                        0.00
2          C1-N2-C3-N4 40°; C5-C6-N7-O8 170°; C6-N7-O8-H26 116°; C9-C10-O11-H29 -44°; hydrogen bond N2-H···N13 2.18 Å                                                                                                                                                                                                                                        0.65
3          C1-N2-C3-N4 -145°; C5-C6-N7-O8 52°; C6-N7-O8-H26 124°; C9-C10-O11-H29 152°; N2 on C3 axial; C15 on C3 equatorial; N7 on C6 axial; O11 on C10 axial; C12 on C10 equatorial; N2 on C3 axial; N4 on C3 equatorial; C9 on C10 equatorial; O11 on C10 axial; C16 on C15 equatorial; hydrogen bond N7-H···O11 2.07 Å; hydrogen bond O11-H···N13 2.03 Å  2.00
4          C1-N2-C3-N4 -178°; C5-C6-N7-O8 170°; C6-N7-O8-H26 119°; C9-C10-O11-H29 -36°                                                                                                                                                                                                                                                                       3.71
5          C1-N2-C3-N4 32°; C5-C6-N7-O8 -73°; C6-N7-O8-H26 123°; C9-C10-O11-H29 35°                                                                                                                                                                                                                                                                          3.84

## CN[C@@]12NCCSC[C@@H]1[C@H](NN)CC[C@]2(Cl)N(C)C

conformer  shape                                                                                                                                                                                                                                                                      relative energy (kcal/mol)
1          C1-N2-C3-N4 -169°; C9-C10-N11-N12 67°; C10-N11-N12-H34 31°; C14-C15-N17-C18 24°; N2 on C3 axial; N4 on C3 equatorial; C8 on C9 axial; N11 on C10 equatorial; Cl16 on C15 equatorial; N17 on C15 axial                                                                      0.00
2          C1-N2-C3-N4 -176°; C9-C10-N11-N12 105°; C10-N11-N12-H34 79°; C14-C15-N17-C18 155°; N2 on C3 equatorial; N4 on C3 axial; C8 on C9 equatorial; N11 on C10 axial; Cl16 on C15 axial; N17 on C15 equatorial; hydrogen bond N4-H···N17 2.17 Å; hydrogen bond N11-H···N4 2.14 Å  0.69
3          C1-N2-C3-N4 29°; C9-C10-N11-N12 163°; C10-N11-N12-H34 -86°; C14-C15-N17-C18 151°; N2 on C3 equatorial; N4 on C3 axial; C8 on C9 equatorial; N11 on C10 axial; Cl16 on C15 axial; N17 on C15 equatorial; hydrogen bond N4-H···N17 2.18 Å                                    1.48
4          C1-N2-C3-N4 -57°; C9-C10-N11-N12 -68°; C10-N11-N12-H34 -144°; C14-C15-N17-C18 151°; N2 on C3 axial; N4 on C3 equatorial; C8 on C9 axial; N11 on C10 equatorial; Cl16 on C15 equatorial; N17 on C15 axial                                                                   3.06
5          C1-N2-C3-N4 -168°; C9-C10-N11-N12 164°; C10-N11-N12-H34 31°; C14-C15-N17-C18 152°; N2 on C3 axial; N4 on C3 equatorial; C8 on C9 axial; N11 on C10 equatorial; Cl16 on C15 equatorial; N17 on C15 axial                                                                    3.74

## CN[C@@]12OCCC[C@@H]1CS2

conformer  shape                                                              relative energy (kcal/mol)
1          C1-N2-C3-O4 58°                                                    0.00
2          C1-N2-C3-O4 -52°                                                   0.42
3          C1-N2-C3-O4 171°; N2 on C3 axial; S10 on C3 axial; C9 on C8 axial  0.66
4          C1-N2-C3-O4 63°                                                    0.73
5          C1-N2-C3-O4 64°                                                    2.12